Geometry and vibrations (computed, gas phase, Å, at the energy minimum)

O=C(c1ccncn1)[C@@H]([C@@H]1C[C@H]1CCc1nncs1)C(F)(F)F, C14H13F3N4OS

Harmonic vibrations (cm^-1): 10, 16, 21, 35, 43, 54, 66, 83, 104, 128, 131, 155, 168, 220, 246, 269, 284, 305, 339, 340, 356, 369, 440, 451, 466, 494, 520, 541, 568, 601, 622, 659, 679, 705, 731, 744, 771, 774, 801, 827, 841, 850, 872, 876, 911, 925, 935, 968, 987, 1008, 1010, 1026, 1039, 1052, 1062, 1074, 1085, 1095, 1126, 1130, 1151, 1167, 1178, 1184, 1213, 1215, 1228, 1238, 1254, 1266, 1295, 1306, 1316, 1327, 1333, 1377, 1397, 1411, 1424, 1452, 1458, 1476, 1496, 1499, 1512, 1516, 1601, 1622, 1765, 3036, 3053, 3072, 3100, 3104, 3144, 3150, 3161, 3187, 3197, 3230, 3238, 3245
Zero-point energy: 691.5 kJ/mol
Entropy at 298.15 K (vibrations below 60 cm^-1 counted as 60): 634.4 J/(mol K)
Rotational constants (GHz): 0.549, 0.098, 0.090

36
O=C(c1ccncn1)[C@@H]([C@@H]1C[C@H]1CCc1nncs1)C(F)(F)F
C 1.7632 -0.8796 -2.4163
N 3.9923 -0.0059 -3.0170
H -3.2135 2.1761 5.4756
N -2.9681 1.1761 1.8156
C -0.1546 1.5633 -0.1361
H -4.4330 2.6005 1.5779
H 5.9152 -1.8970 -4.8064
H 1.7449 -1.5855 -1.5821
N -3.9153 2.4897 3.5655
S 3.6227 -2.3262 -3.9913
C -2.1867 0.5679 2.7115
C 3.1024 -0.9513 -3.0797
N 5.1510 -0.3116 -3.6849
C -3.1216 1.8692 4.4424
C -0.9741 -2.1630 0.3681
F 0.2162 -2.6642 0.6958
C -1.1268 -0.6987 0.7242
H -1.1546 1.9597 -0.0423
H 0.6425 2.2486 0.1119
H -2.0424 -0.3505 0.2480
C -3.7938 2.1060 2.2963
H 2.2211 0.8543 -1.2321
F -1.9095 -2.9113 0.9630
C 5.0984 -1.4841 -4.2372
H 0.9899 -0.1427 0.6919
C -1.2432 -0.5017 2.2253
C 0.1074 0.5512 -1.2105
O -0.5774 -1.1246 3.0194
F -1.1181 -2.3346 -0.9561
C 1.4366 0.5220 -1.9133
H -1.5827 0.3732 4.7647
C 0.0467 0.1134 0.2257
H -0.7481 0.2732 -1.8141
C -2.2249 0.8825 4.0629
H 1.4412 1.2228 -2.7493
H 0.9967 -1.2171 -3.1169

O=C(c1ccncn1)[C@@H]([C@H]1C[C@@H]1CCc1nncs1)C(F)(F)F, C14H13F3N4OS

Harmonic vibrations (cm^-1): 17, 22, 38, 46, 46, 52, 70, 76, 104, 125, 140, 162, 185, 226, 270, 285, 303, 317, 339, 346, 367, 387, 430, 452, 475, 511, 545, 553, 568, 603, 645, 649, 660, 669, 709, 734, 772, 784, 798, 827, 856, 863, 874, 889, 905, 909, 918, 975, 982, 1001, 1009, 1019, 1021, 1033, 1063, 1071, 1085, 1089, 1121, 1135, 1158, 1174, 1180, 1190, 1215, 1219, 1235, 1245, 1254, 1271, 1280, 1294, 1320, 1332, 1358, 1361, 1372, 1411, 1423, 1446, 1461, 1482, 1487, 1501, 1512, 1517, 1604, 1626, 1764, 3031, 3056, 3078, 3103, 3112, 3144, 3152, 3172, 3183, 3195, 3230, 3236, 3245
Zero-point energy: 692.4 kJ/mol
Entropy at 298.15 K (vibrations below 60 cm^-1 counted as 60): 627.4 J/(mol K)
Rotational constants (GHz): 0.314, 0.216, 0.148

36
O=C(c1ccncn1)[C@@H]([C@H]1C[C@@H]1CCc1nncs1)C(F)(F)F
S -0.6771 -3.5451 1.9451
H -0.2279 -1.4237 -3.8225
H 0.2408 2.8733 4.2244
C 0.3059 -2.5508 2.9417
C 0.4511 1.7882 1.0557
H 1.3881 0.7708 -1.1603
N 1.7454 1.4708 1.0290
C 0.6399 2.4740 3.3014
F 1.0737 3.2992 -1.7744
O -1.5516 1.7260 -0.1921
C 0.5426 2.2360 -2.3962
C -1.1188 -2.1045 1.1008
H -0.8630 -3.4430 -1.3488
C -1.2254 -2.4129 -1.3871
C -0.0775 -1.4659 -1.6045
H 3.4664 1.4055 2.1525
H -1.4044 0.1504 -2.3033
C 0.3339 -1.0396 -2.9838
H 0.8938 -2.9430 3.7555
F -0.6150 2.6281 -2.9312
C -0.3704 -0.0704 -2.0737
H -1.2155 2.5448 2.1811
C 0.3792 1.0704 -1.4409
N -0.5454 -1.0355 1.5742
N 0.2779 -1.2884 2.6389
C -0.3553 1.5493 -0.1887
C -0.1639 2.3045 2.1873
H -2.8274 -2.7826 0.0260
H -1.9163 -2.3488 -2.2303
H -2.4123 -1.0767 -0.1747
C 2.4175 1.6684 2.1633
H 0.7281 -1.5436 -0.8847
C -2.0010 -2.0840 -0.1035
N 1.9384 2.1580 3.3038
H 1.3848 -0.8802 -3.1732
F 1.3606 1.9207 -3.4068